**Isomers of C9H8N2O (computed, isolated molecules, 298.15 K, ±2 kJ/mol)**

isomer	relative enthalpy (kJ/mol)
Cc1ccc2nc(C=O)[nH]c2c1	0
COc1ccnc2ncccc12	70
N#Cc1cccc(NCC=O)c1	90
N#CCNc1cccc(C=O)c1	97
C#Cc1ccc(NC(C)=O)nc1	133
N#CCc1cccnc1[C@@H]1CO1	189